Calculated enthalpies of homolysis (isolated molecules, 298.15 K, some bonds left out, from a machine-learned potential, ±0.02 eV)

**CCc1cnccc1Cc1ccccc1**

bond	radicals formed	enthalpy of homolysis (eV)
C-C	methyl radical, [CH3] + [CH2]c1cnccc1Cc1ccccc1	3.380
C-H	CCc1cnccc1[CH]c1ccccc1 + hydrogen atom, [H]	3.651
C-H	C[CH]c1cnccc1Cc1ccccc1 + hydrogen atom, [H]	3.822
C-C	CCc1[c]ccnc1 + benzyl radical, [CH2]c1ccccc1	3.935
C-C	[CH2]c1ccncc1CC + phenyl radical, [c]1ccccc1	3.990
C-H	[CH2]Cc1cnccc1Cc1ccccc1 + hydrogen atom, [H]	4.397
C-C	ethyl radical, [CH2]C + [c]1cnccc1Cc1ccccc1	4.475
C-H	CCc1[c]nccc1Cc1ccccc1 + hydrogen atom, [H]	4.630
C-H	CCc1cn[c]cc1Cc1ccccc1 + hydrogen atom, [H]	4.659
C-H	CCc1cnccc1Cc1c[c]ccc1 + hydrogen atom, [H]	4.880
C-H	CCc1cnccc1Cc1[c]cccc1 + hydrogen atom, [H]	4.881
C-H	CCc1cnc[c]c1Cc1ccccc1 + hydrogen atom, [H]	4.887
C-H	CCc1cnccc1Cc1cc[c]cc1 + hydrogen atom, [H]	4.897

**CP(C)CC(=NO)S(C)(=O)=O**

bond	radicals formed	enthalpy of homolysis (eV)
N-O	CP(C)CC(=[N])S(C)(=O)=O + hydroxyl radical, [OH]	2.593
C-P	C[P]C + [CH2]C(=NO)S(C)(=O)=O	2.778
C-S	CP(C)C[C]=NO + C[S](=O)=O	3.133
C-S	CP(C)CC(=NO)[S](=O)=O + methyl radical, [CH3]	3.163
C-P	methyl radical, [CH3] + C[P]CC(=NO)S(C)(=O)=O	3.244
O-H	CP(C)CC(=N[O])S(C)(=O)=O + hydrogen atom, [H]	3.700
C-H	CP(C)[CH]C(=NO)S(C)(=O)=O + hydrogen atom, [H]	3.801
C-C	[CH2]P(C)C + CS(=O)(=O)[C]=NO	4.188
C-H	[CH2]P(C)CC(=NO)S(C)(=O)=O + hydrogen atom, [H]	4.237
C-H	[CH2]S(=O)(=O)C(CP(C)C)=NO + hydrogen atom, [H]	4.555

**CC(=O)NC1CCC=CC1P(C)C**

bond	radicals formed	enthalpy of homolysis (eV)
C-P	CC(=O)NC1[CH]C=CCC1 + C[P]C	2.502
C-P	C[P]C1C=CCCC1NC(C)=O + methyl radical, [CH3]	3.226
C-H	CC(=O)NC1CCC=C[C]1P(C)C + hydrogen atom, [H]	3.567
C-H	CC(=O)NC1C[CH]C=CC1P(C)C + hydrogen atom, [H]	3.618
C-C	methyl radical, [CH3] + CP(C)C1C=CCCC1N[C]=O	3.834
C-H	CC(=O)N[C]1CCC=CC1P(C)C + hydrogen atom, [H]	4.062
C-N	CC([NH])=O + CP(C)C1[CH]CCC=C1	4.125
C-N	acetyl radical, C[C]=O + CP(C)C1C=CCCC1[NH]	4.224
C-H	[CH2]P(C)C1C=CCCC1NC(C)=O + hydrogen atom, [H]	4.241
C-H	[CH2]C(=O)NC1CCC=CC1P(C)C + hydrogen atom, [H]	4.265
C-H	CC(=O)NC1[CH]CC=CC1P(C)C + hydrogen atom, [H]	4.311
N-H	CC(=O)[N]C1CCC=CC1P(C)C + hydrogen atom, [H]	4.644
C-H	CC(=O)NC1CCC=[C]C1P(C)C + hydrogen atom, [H]	4.722
C-H	CC(=O)NC1CC[C]=CC1P(C)C + hydrogen atom, [H]	4.739

**CC(=O)NCNCC(C)(C)C**

bond	radicals formed	enthalpy of homolysis (eV)
C-N	[CH2]NC(C)=O + CC(C)(C)C[NH]	3.436
C-N	CC(=O)NC[NH] + [CH2]C(C)(C)C	3.697
C-C	C[C](C)CNCNC(C)=O + methyl radical, [CH3]	3.781
C-C	methyl radical, [CH3] + CC(C)(C)CNCN[C]=O	3.821
C-N	CC([NH])=O + [CH2]NCC(C)(C)C	3.980
C-H	CC(=O)NCN[CH]C(C)(C)C + hydrogen atom, [H]	4.014
C-H	CC(=O)N[CH]NCC(C)(C)C + hydrogen atom, [H]	4.092
N-H	CC(=O)NC[N]CC(C)(C)C + hydrogen atom, [H]	4.142
C-N	acetyl radical, C[C]=O + CC(C)(C)CNC[NH]	4.218
C-H	[CH2]C(=O)NCNCC(C)(C)C + hydrogen atom, [H]	4.263
C-H	[CH2]C(C)(C)CNCNC(C)=O + hydrogen atom, [H]	4.423
N-H	CC(=O)[N]CNCC(C)(C)C + hydrogen atom, [H]	4.681

**COC1C(=O)NC(=O)C1CC#N**

bond	radicals formed	enthalpy of homolysis (eV)
C-C	COC1[CH]C(=O)NC1=O + [CH2]C#N	3.440
C-O	methoxy radical, C[O] + N#CCC1[CH]C(=O)NC1=O	3.477
C-H	CO[C]1C(=O)NC(=O)C1CC#N + hydrogen atom, [H]	3.719
C-O	methyl radical, [CH3] + N#CCC1C(=O)NC(=O)C1[O]	3.754
C-H	COC1C(=O)NC(=O)C1[CH]C#N + hydrogen atom, [H]	4.072
C-H	COC1[C](CC#N)C(=O)NC1=O + hydrogen atom, [H]	4.083
C-H	[CH2]OC1C(=O)NC(=O)C1CC#N + hydrogen atom, [H]	4.268
C-C	[CH2]C1C(=O)NC(=O)C1OC + [C]#N	5.259

**CP(C)CC(=O)OC(=O)CC#N**

bond	radicals formed	enthalpy of homolysis (eV)
C-P	C[P]C + [CH2]C(=O)OC(=O)CC#N	3.083
C-P	methyl radical, [CH3] + C[P]CC(=O)OC(=O)CC#N	3.281
C-C	CP(C)CC(=O)O[C]=O + [CH2]C#N	3.439
C-C	[CH2]P(C)C + N#CCC(=O)O[C]=O	3.867
C-H	CP(C)[CH]C(=O)OC(=O)CC#N + hydrogen atom, [H]	3.893
C-O	CP(C)CC([O])=O + N#CC[C]=O	3.925
C-H	CP(C)CC(=O)OC(=O)[CH]C#N + hydrogen atom, [H]	3.955
C-O	CP(C)C[C]=O + N#CCC([O])=O	4.013
C-H	[CH2]P(C)CC(=O)OC(=O)CC#N + hydrogen atom, [H]	4.313
C-C	[CH2]C(=O)OC(=O)CP(C)C + [C]#N	4.865